Computed reaction enthalpies from bond strengths (isolated molecules, 298.15 K, bond dissociation enthalpies in kcal/mol, machine-learned potential, ±0.5 kcal/mol)

CCOC(=S)CBr + chloromethane (CCl) → CCOC + S=C(Cl)CBr
Broken: O-C in CCOC(=S)CBr 96.5, C-Cl in chloromethane (CCl) 83.6
Formed: O-C in CCOC 83.7, C-Cl in S=C(Cl)CBr 79.3
ΔH = 180.1 - 163.0 = 17.1 kcal/mol